**Bond dissociation enthalpies of NC#CCCl (calculated, isolated molecules, 298.15 K, ±1.7 kJ/mol)**

bond,radicals formed,bond dissociation enthalpy (kJ/mol)
C-N,[NH2] (amino radical) + [C]#CCCl,510
C-C,[C]#CN + [CH2]Cl,442
C-Cl,[CH2]C#CN + [Cl] (chlorine atom),292
N-H,[NH]C#CCCl + [H] (hydrogen atom),362
C-H,NC#C[CH]Cl + [H] (hydrogen atom),364